Calculated reaction enthalpies from bond strengths (gas phase, 298.15 K, bond dissociation enthalpies in kJ/mol, ±2 kJ/mol):

CCC1CCCC(C(C)C)N1 + chloromethane, CCl -> isobutane, CC(C)C + CCC1CCCC(Cl)N1
Broken: C-C in CCC1CCCC(C(C)C)N1 336.6, C-Cl in chloromethane, CCl 349.7
Formed: C-C in isobutane, CC(C)C 369.2, C-Cl in CCC1CCCC(Cl)N1 350.3
ΔH = 686.3 - 719.5 = -33.2 kJ/mol